Bond lengths and angles, calculated (gas phase, atoms numbered as in the SMILES, hydrogens last)

C=C[C@@H](OC/C=C/CCO)C(F)(F)F:

bond	length (Å)
C1=C2	1.331
C2-C3	1.499
C3-O4	1.410
O4-C5	1.430
C5-C6	1.495
C6=C7	1.333
C7-C8	1.495
C8-C9	1.519
C9-O10	1.424
C3-C11	1.519
C11-F12	1.334
C11-F13	1.333
C11-F14	1.339

angle	value (degrees)
C1-C2-C3	122.4
C2-C3-O4	112.6
C2-C3-C11	111.5
O4-C3-C11	105.4
C3-O4-C5	113.4
O4-C5-C6	112.0
C5-C6-C7	122.5
C6-C7-C8	124.9
C7-C8-C9	111.4
C8-C9-O10	107.9
C3-C11-F12	112.3
C3-C11-F13	111.5
C3-C11-F14	110.1
F12-C11-F13	107.7

C=C[C@@H](OC/C=C\CCO)C(F)(F)F:

bond	length (Å)
C1=C2	1.330
C2-C3	1.497
C3-O4	1.411
O4-C5	1.438
C5-C6	1.493
C6=C7	1.337
C7-C8	1.501
C8-C9	1.528
C9-O10	1.415
C3-C11	1.526
C11-F12	1.340
C11-F13	1.335
C11-F14	1.333

angle	value (degrees)
C1-C2-C3	122.3
C2-C3-O4	107.5
C2-C3-C11	110.3
O4-C3-C11	111.1
C3-O4-C5	115.7
O4-C5-C6	106.7
C5-C6-C7	125.3
C6-C7-C8	126.6
C7-C8-C9	111.4
C8-C9-O10	112.4
C3-C11-F12	111.8
C3-C11-F13	110.6
C3-C11-F14	112.0
F12-C11-F13	107.1

CNc1cc(C)cc(S(C)(=O)=O)c1:

bond	length (Å)
C1-N2	1.447
N2-C3	1.383
C3:C4	1.404
C4:C5	1.387
C5-C6	1.503
C5:C7	1.398
C7:C8	1.385
C8-S9	1.765
S9-C10	1.768
S9=O11	1.434
S9=O12	1.434
C8:C13	1.391
C13:C3	1.396

angle	value (degrees)
C1-N2-C3	120.2
N2-C3-C4	119.6
N2-C3-C13	121.8
C4-C3-C13	118.6
C3-C4-C5	122.1
C4-C5-C6	120.5
C4-C5-C7	119.0
C6-C5-C7	120.4
C5-C7-C8	118.7
C7-C8-S9	118.9
C7-C8-C13	122.8
S9-C8-C13	118.3
C8-S9-C10	103.1
C8-S9-O11	108.4